Calculated bond dissociation enthalpies (isolated molecules, 298.15 K, machine-learned potential, ±0.5 kcal/mol)

COCOS(C)(=O)=O

bond: radicals formed | bond dissociation enthalpy (kcal/mol)
- C-H: [CH2]S(=O)(=O)OCOC + [H] | 104.9
- C-H: CO[CH]OS(C)(=O)=O + [H] | 99.9
- C-H: [CH2]OCOS(C)(=O)=O + [H] | 98.1
- C-O: C[O] + [CH2]OS(C)(=O)=O | 91.9
- C-O: [CH2]OC + CS([O])(=O)=O | 90.3
- C-O: [CH3] + CS(=O)(=O)OC[O] | 85.7
- O-S: COC[O] + C[S](=O)=O | 80.0
- C-S: COCO[S](=O)=O + [CH3] | 79.1

CS(=O)(=O)OCB(O)O

- B-O: CS(=O)(=O)OC[B]O + [OH] | 150.1
- O-H: CS(=O)(=O)OCB([O])O + [H] | 116.7
- C-H: [CH2]S(=O)(=O)OCB(O)O + [H] | 104.3
- C-B: [CH2]OS(C)(=O)=O + O[B]O | 103.9
- C-H: CS(=O)(=O)O[CH]B(O)O + [H] | 94.1
- C-O: CS([O])(=O)=O + [CH2]B(O)O | 83.2
- O-S: C[S](=O)=O + [O]CB(O)O | 79.0
- C-S: [CH3] + O=[S](=O)OCB(O)O | 78.5

CS(=O)(=O)OCC#N

- C-C: [CH2]OS(C)(=O)=O + [C]#N | 113.3
- C-H: [CH2]S(=O)(=O)OCC#N + [H] | 105.6
- C-H: CS(=O)(=O)O[CH]C#N + [H] | 91.8
- O-S: C[S](=O)=O + N#CC[O] | 79.6
- C-S: [CH3] + N#CCO[S](=O)=O | 79.2
- C-O: CS([O])(=O)=O + [CH2]C#N | 73.2